**Enthalpies of isomers (calculated, gas phase, 298.15 K)**

**C5H5NO3 (±0.19 kcal/mol)**

isomer,ΔH relative to the lowest isomer listed (kcal/mol)
C=C(/C=C\C=O)[N+](=O)[O-],2.8
C=C(/C=C/C=O)[N+](=O)[O-],0.0

**C10H12O3S (±0.2 kcal/mol)**

isomer,ΔH relative to the lowest isomer listed (kcal/mol)
Cc1ccc([C@@H]2O[C@H]2S(C)(=O)=O)cc1,0.0
Cc1ccc([C@@H]2O[C@@H]2S(C)(=O)=O)cc1,3.6

**C7H12O3S (±0.2 kcal/mol)**

isomer,ΔH relative to the lowest isomer listed (kcal/mol)
C=C[C@@H]1CO[C@@H](S(C)(=O)=O)C1,0.3
C=C[C@@H]1CO[C@H](S(C)(=O)=O)C1,0.0

**C7H14N4O (±0.5 kcal/mol)**

isomer,ΔH relative to the lowest isomer listed (kcal/mol)
CN(CCCO)Cn1cncn1,0.0
CC[C@@H](NN)[C@H](C)c1nnco1,18.4
CN(C)CCN(C)c1nnco1,16.6

**C14H22N4OS (±0.3 kcal/mol)**

isomer,ΔH relative to the lowest isomer listed (kcal/mol)
CNc1cc(NC(=O)[C@@H]2CSC[C@H]3CC[C@H]3C2)n(C)n1,2.2
CNc1cc(NC(=O)[C@@H]2CSC[C@@H]3CC[C@H]3C2)n(C)n1,0.7
CNc1cc(NC(=O)[C@@H]2CSC[C@H]3CC[C@@H]3C2)n(C)n1,1.0
CNc1cc(NC(=O)[C@@H]2CSC[C@@H]3CC[C@@H]3C2)n(C)n1,0.0

**C12H16N2O (±0.2 kcal/mol)**

isomer,ΔH relative to the lowest isomer listed (kcal/mol)
C/N=C(/CNC(C)=O)c1ccc(C)cc1,0.0
C/N=C(\CNC(C)=O)c1ccc(C)cc1,2.8

**C5H14OSi (±0.3 kcal/mol)**

isomer,ΔH relative to the lowest isomer listed (kcal/mol)
CC[C@@H](CO)C[SiH3],30.0
COC[Si](C)(C)C,13.0
C[Si](C)(C)CCO,0.0

**C3H6BrNO (±0.16 kcal/mol)**

isomer,ΔH relative to the lowest isomer listed (kcal/mol)
CO[C@@H]1N[C@@H]1Br,2.0
CO[C@@H]1N[C@H]1Br,0.0